Calculated geometry (isolated molecules, Å, at the energy minimum):

C=C[C@H](CC#N)O/C=C/c1ccc(C#N)cc1, C14H12N2O

29
C=C[C@H](CC#N)O/C=C/c1ccc(C#N)cc1
H 2.283 1.750 0.998
C 1.709 3.656 0.243
H -0.973 4.257 -1.748
C 0.240 -4.053 0.814
H -3.465 -2.313 -0.495
C -0.123 -2.619 0.416
C -0.275 -5.017 -0.154
N -0.681 -5.759 -0.942
H -0.405 -0.307 -0.682
H -0.169 -4.273 1.799
H 1.294 -0.022 1.869
C 0.963 5.781 -0.726
C -0.273 3.705 -1.138
C 0.795 4.371 -0.537
H -1.263 1.830 -1.407
C 1.547 2.293 0.422
H 1.324 -4.144 0.869
O 0.581 -1.819 1.359
H 0.255 -2.418 -0.591
C 0.465 1.614 -0.152
N 1.098 6.922 -0.877
H -1.994 -2.585 -1.580
C -2.395 -2.424 -0.587
C -0.429 2.342 -0.945
H -2.006 -2.234 1.475
C -1.602 -2.385 0.480
H 2.547 4.172 0.689
C 0.718 -0.499 1.089
C 0.235 0.179 0.039

Rotational constants (GHz): 1.666, 0.155, 0.146

C=C[C@H](CC#N)O/C=C\c1ccc(C#N)cc1, C14H12N2O

29
C=C[C@H](CC#N)O/C=C\c1ccc(C#N)cc1
C -0.562 -3.193 -0.655
H 2.907 2.416 3.509
C 2.869 2.321 2.434
O 0.948 0.883 -0.092
C 1.075 -1.486 -0.013
C -0.281 -1.838 -0.427
H 2.631 2.083 -0.133
H -1.138 0.140 -0.413
C 0.825 3.209 -0.338
H 0.812 3.076 -1.419
H -3.377 -0.599 -1.094
C -2.843 -2.675 -1.202
C -1.823 -3.614 -1.039
H 3.811 2.344 1.899
N -1.643 3.223 0.538
C 1.713 2.190 1.788
C 1.626 2.076 0.299
C 1.617 -0.273 0.155
C -1.318 -0.907 -0.592
C -0.556 3.227 0.146
H 1.745 -2.313 0.179
H 0.226 -3.923 -0.527
H 1.295 4.164 -0.110
C -4.153 -3.100 -1.598
N -5.211 -3.447 -1.917
H 0.771 2.161 2.324
C -2.584 -1.322 -0.975
H -2.025 -4.661 -1.212
H 2.643 -0.162 0.486

Rotational constants (GHz): 0.921, 0.221, 0.186